Computed geometry and vibrations of C[C@H](c1ccns1)N1CN[C@@H]2CCCCC[C@H]2C1, C14H23N3S (gas phase, Å, at the energy minimum)

41
C14H23N3S
C 1.026 2.396 -2.400
C 1.752 1.468 -1.428
C 2.879 0.789 -2.152
C 4.187 1.172 -2.281
C 4.886 0.276 -3.127
N 4.192 -0.730 -3.622
S 2.640 -0.629 -3.073
N 0.872 0.442 -0.865
C 1.558 -0.260 0.228
N 0.804 -1.363 0.754
C -0.516 -0.970 1.255
C -1.273 -2.242 1.631
C -2.260 -2.116 2.791
C -3.120 -0.851 2.794
C -3.579 -0.382 1.413
C -2.561 0.524 0.723
C -1.272 -0.126 0.221
C -0.376 0.977 -0.337
H 0.493 1.808 -3.148
H 0.321 3.047 -1.888
H 1.757 3.020 -2.910
H 2.191 2.087 -0.626
H 4.623 2.035 -1.801
H 5.933 0.356 -3.384
H 2.516 -0.625 -0.137
H 1.752 0.444 1.055
H 0.689 -2.058 0.025
H -0.339 -0.362 2.151
H -1.792 -2.604 0.739
H -0.534 -3.002 1.889
H -1.711 -2.165 3.733
H -2.912 -2.991 2.772
H -3.987 -1.029 3.432
H -2.568 -0.031 3.261
H -3.821 -1.238 0.778
H -4.504 0.187 1.523
H -3.037 1.011 -0.132
H -2.298 1.326 1.422
H -1.516 -0.798 -0.611
H -0.176 1.716 0.462
H -0.917 1.491 -1.130

Harmonic vibrations (cm^-1): 25, 49, 53, 78, 118, 143, 149, 166, 196, 246, 256, 272, 288, 324, 335, 354, 362, 392, 423, 450, 498, 510, 527, 554, 572, 624, 633, 652, 709, 753, 768, 774, 797, 825, 848, 860, 883, 886, 916, 921, 950, 957, 985, 1003, 1019, 1039, 1044, 1060, 1073, 1089, 1104, 1123, 1135, 1142, 1161, 1184, 1188, 1198, 1215, 1218, 1241, 1254, 1256, 1261, 1288, 1296, 1306, 1316, 1321, 1338, 1356, 1362, 1372, 1377, 1386, 1389, 1396, 1400, 1406, 1411, 1416, 1430, 1459, 1486, 1491, 1493, 1496, 1500, 1502, 1508, 1510, 1514, 1515, 1570, 2892, 2916, 2931, 2988, 3001, 3008, 3021, 3023, 3026, 3033, 3045, 3052, 3063, 3071, 3076, 3084, 3098, 3107, 3128, 3135, 3200, 3223, 3494
Zero-point energy: 952.9 kJ/mol
Entropy at 298.15 K (vibrations below 60 cm^-1 counted as 60): 540.7 J/(mol K)
Rotational constants (GHz): 1.009, 0.180, 0.166